# Acidities (computed, gas phase, 298.15 K, from a machine-learned potential, ±2 kJ/mol)

## CCC1CCCC(N)N1

ion formed: atom | deprotonation enthalpy (kJ/mol)
CCC1CCCC(N)[N-]1: N | 1600.1
CCC1CCCC([NH-])N1: N | 1633.8

## CC(=O)N=CC(F)(F)F

[CH2-]C(=O)N=CC(F)(F)F: C | 1463.5

## OCC#CCCO

[O-]CC#CCCO: O | 1512.3
[O-]CCC#CCO: O | 1517.7

## [N-]=[N+]=NC(=O)CB(O)O

[N-]=[N+]=NC(=O)[CH-]B(O)O: C | 1403.3
[N-]=[N+]=NC(=O)CB([O-])O: O | 1446.6

## COC(=O)C=CCC=O

COC(=O)C=C[CH-]C=O: C | 1386.6

## C#CCC1CN1C=O

[C-]#CCC1CN1C=O: C | 1557.8

## C#CCCC=C

[C-]#CCCC=C: C | 1585.1